## Calculated isomers (isolated molecules, 298.15 K)

### C10H13NO (±0.9 kJ/mol)

| isomer | relative enthalpy (kJ/mol) |
| --- | --- |
| OC[C@H]1CC[C@@H]1c1ccncc1 | 0.0 |
| OC[C@H]1CC[C@H]1c1ccncc1 | 4.0 |

### C10H9NO2 (±1 kJ/mol)

| isomer | relative enthalpy (kJ/mol) |
| --- | --- |
| N#Cc1ccc(/C=C(/O)CO)cc1 | 10.9 |
| N#Cc1ccc(/C=C(\O)CO)cc1 | 0.0 |

### C7H9ClO2 (±0.8 kJ/mol)

| isomer | relative enthalpy (kJ/mol) |
| --- | --- |
| O=C1O[C@H](Cl)C[C@H]1C1CC1 | 0.0 |
| O=C1O[C@H](Cl)C[C@@H]1C1CC1 | 3.8 |

### C16H26N2O (±1.2 kJ/mol)

| isomer | relative enthalpy (kJ/mol) |
| --- | --- |
| CN(C#CC1CCCCC1)[C@H]1CC[C@@H](C=O)CCN1 | 0.9 |
| CN(C#CC1CCCCC1)[C@H]1CC[C@H](C=O)CCN1 | 0.0 |

### C8H10OS (±1.9 kJ/mol)

| isomer | relative enthalpy (kJ/mol) |
| --- | --- |
| C[S@](=O)[C@@H]1[C@H]2C=CC=C[C@H]21 | 200.8 |
| OCCc1ccc(S)cc1 | 0.0 |

### C6H8FNO2 (±0.8 kJ/mol)

| isomer | relative enthalpy (kJ/mol) |
| --- | --- |
| O=C(O)C/N=C/C=C\CF | 9.5 |
| O=C(O)C/N=C\C=C/CF | 19.6 |
| O=C(O)C/N=C/C=C/CF | 0.0 |
| O=C(O)C/N=C\C=C\CF | 6.4 |

### C6H11NO2S (±1.9 kJ/mol)

| isomer | relative enthalpy (kJ/mol) |
| --- | --- |
| CC(=O)N[C@H]1C[C@H]1[S@](C)=O | 0.0 |
| O=[N+]([O-])[C@H]1CCC[C@@H](S)C1 | 109.3 |
| O=[N+]([O-])[C@@H]1CC[C@@H](S)CC1 | 108.2 |
| CS[C@H]1CC[C@H]([N+](=O)[O-])C1 | 139.6 |

### C4H10FNO2S (±0.8 kJ/mol)

| isomer | relative enthalpy (kJ/mol) |
| --- | --- |
| C[S@](=O)[C@](N)(O)CCF | 9.2 |
| C[S@](=O)[C@@](N)(O)CCF | 0.0 |